Electron affinities of radicals (calculated, gas phase, 298.15 K, ±0.4 kcal/mol)

| radical | anion | electron affinity (kcal/mol) |
| --- | --- | --- |
| CN(C)C=C[NH] | CN(C)C=C[NH-] | 17.1 |
| CN(C)C=CP([O])(=O)O | CN(C)C=CP(=O)([O-])O | 82.7 |